**Acidities of CC(=O)Oc1c[nH]c2cc(F)ccc12 (calculated, isolated molecules, 298.15 K, machine-learned potential, ±2 kJ/mol)**

ion formed	atom	deprotonation enthalpy (kJ/mol)
CC(=O)Oc1c[n-]c2cc(F)ccc12	N	1422.6
[CH2-]C(=O)Oc1c[nH]c2cc(F)ccc12	C	1514.6